Enthalpies of isomers (calculated, gas phase, 298.15 K)

**C13H18N2 (±1 kJ/mol)**

isomer,relative enthalpy (kJ/mol)
CN(C)[C@H]1C=CCC[C@@H]1c1ccncc1,0.0
CN(C)[C@H]1C=CCC[C@H]1c1ccncc1,9.5

**C12H15NS (±1 kJ/mol)**

isomer,relative enthalpy (kJ/mol)
Nc1ccc([C@H]2C=CCC[C@@H]2S)cc1,0.0
Nc1ccc([C@H]2C=CCC[C@H]2S)cc1,3.6

**C11H14N4O3 (±1.2 kJ/mol)**

isomer,relative enthalpy (kJ/mol)
C[C@H]1CCc2nnccc2[C@H]([N+](=O)[O-])[C@@H]1/C=N\O,0.0
C[C@H]1CCc2nnccc2[C@@H]([N+](=O)[O-])[C@@H]1/C=N/O,3.1
C[C@H]1CCc2nnccc2[C@@H]([N+](=O)[O-])[C@H]1/C=N/O,4.2
C[C@H]1CCc2nnccc2[C@H]([N+](=O)[O-])[C@@H]1/C=N/O,4.3

**C12H11NO2 (±3 kJ/mol)**

isomer,relative enthalpy (kJ/mol)
CCc1ccc2ccc(C(=O)O)nc2c1,0.0
CC(=O)Oc1ccc2ccc(C)nc2c1,41.4
COC(=O)c1ccc2ccc(C)cc2n1,56.3
CC(=O)c1ccc2ccc(CO)nc2c1,74.7
CC(=O)c1ccc2ccc(CO)cc2n1,86.4
NC(=O)c1cocc1Cc1ccccc1,100.5
C=Cc1cc2ccc(NC(C)=O)cc2o1,113.3
CC(=O)Nc1cocc1-c1ccccc1,113.7
C=Cc1ccc2cc(NC(C)=O)oc2c1,119.7
NC(=O)c1ccc2cc(C3CC3)oc2c1,131.5
NC(=O)c1cc2ccc(C3CC3)cc2o1,138.2
COC(=O)c1cc(C2CC2)ccc1C#N,182.7

**C8H10O3S (±0.9 kJ/mol)**

isomer,relative enthalpy (kJ/mol)
CS(=O)(=O)/C=C/C=C/C=C/C=O,0.0
CS(=O)(=O)/C=C/C=C\C=C\C=O,6.6
CS(=O)(=O)/C=C/C=C/C=C\C=O,11.4
CS(=O)(=O)/C=C/C=C\C=C/C=O,19.0

**C6H6F3N5O3 (±1.1 kJ/mol)**

isomer,relative enthalpy (kJ/mol)
C[C@H](C=O)[C@H](F)C(F)(F)n1nnc([N+](=O)[O-])n1,0.0
C[C@H](C=O)[C@@H](F)C(F)(F)n1nnc([N+](=O)[O-])n1,3.8

**C7H8F3NO3 (±1 kJ/mol)**

isomer,relative enthalpy (kJ/mol)
CC(=O)N[C@H]1C[C@H](C(F)(F)F)OC1=O,0.0
CC(=O)N[C@H]1C[C@@H](C(F)(F)F)OC1=O,0.8

**C14H13N (±3 kJ/mol)**

isomer,relative enthalpy (kJ/mol)
C=Cc1ccnc(Cc2ccccc2)c1,0.0
c1ccc(-c2cc(C3CC3)ccn2)cc1,21.4